Enthalpies of isomers (computed, gas phase, 298.15 K)

C5H6S (±0.16 kcal/mol)

| isomer | enthalpy above the lowest of these (kcal/mol) |
| --- | --- |
| S[C@H]1[C@@H]2C=C[C@H]12 | 0.0 |
| S[C@@H]1[C@@H]2C=C[C@H]12 | 1.8 |

C12H14O4S (±0.3 kcal/mol)

| isomer | enthalpy above the lowest of these (kcal/mol) |
| --- | --- |
| CC(=O)OC/C=C\c1cccc(S(C)(=O)=O)c1 | 0.0 |
| CC(=O)OC/C=C/c1cccc(S(C)(=O)=O)c1 | 1.2 |

C12H14N6O4S2 (±0.3 kcal/mol)

| isomer | enthalpy above the lowest of these (kcal/mol) |
| --- | --- |
| CC(=O)c1c[nH]c([C@](/C=N/O)(Oc2nnc(N)s2)SC/C=N/O)c1 | 0.0 |
| CC(=O)c1c[nH]c([C@](/C=N/O)(Oc2nnc(N)s2)SC/C=N\O)c1 | 0.3 |
| CC(=O)c1c[nH]c([C@](/C=N\O)(Oc2nnc(N)s2)SC/C=N\O)c1 | 2.9 |
| CC(=O)c1c[nH]c([C@](/C=N\O)(Oc2nnc(N)s2)SC/C=N/O)c1 | 2.9 |

C14H20N2O2 (±0.3 kcal/mol)

| isomer | enthalpy above the lowest of these (kcal/mol) |
| --- | --- |
| C[C@H](CO[C@@H]1CC[C@H](/C=N\O)C1)c1cccnc1 | 0.0 |
| C[C@H](CO[C@H]1CC[C@@H](/C=N/O)C1)c1cccnc1 | 0.9 |
| C[C@H](CO[C@H]1CC[C@@H](/C=N\O)C1)c1cccnc1 | 1.2 |
| C[C@H](CO[C@H]1CC[C@H](/C=N/O)C1)c1cccnc1 | 1.7 |

C11H16O3S (±0.2 kcal/mol)

| isomer | enthalpy above the lowest of these (kcal/mol) |
| --- | --- |
| C[S@](=O)C[C@H](O)[C@@H](O)Cc1ccccc1 | 0.0 |
| C[S@](=O)C[C@@H](O)[C@H](O)Cc1ccccc1 | 0.0 |
| C[S@](=O)C[C@@H](O)[C@@H](O)Cc1ccccc1 | 0.2 |
| C[S@](=O)C[C@H](O)[C@H](O)Cc1ccccc1 | 0.7 |

C6H11NO2 (±0.4 kcal/mol)

| isomer | enthalpy above the lowest of these (kcal/mol) |
| --- | --- |
| CC(=O)CNCC(C)=O | 0.0 |
| C=CCNCOC(C)=O | 2.8 |
| O=C(O)CNCC1CC1 | 5.8 |
| C=C(C)CNOC(C)=O | 29.3 |
| C=CCCNOC(C)=O | 32.8 |
| CC(=O)ONCC1CC1 | 38.6 |